Reaction thermochemistry (calculated, isolated molecules, 298.15 K, machine-learned potential, ±0.03 eV)

reaction	type	ΔH (eV)	Gibbs energy of reaction (eV)	log10 K
CC(=O)c1ccc(C2CC2)cc1S + hydrogen, [H][H] → CC(=O)c1ccc(C(C)C)cc1S	opening of the three-membered ring with hydrogen	-1.572	-1.231	20.8
CC(=O)NC(=Cc1ccc([N+](=O)[O-])cc1)C1CC1 + methane, C → ethane, CC + O=CNC(=Cc1ccc([N+](=O)[O-])cc1)C1CC1	exchange of groups with methane	0.370	0.347	-5.9
COC(=O)CNC(=O)NCC(=O)OC + methane, C → CCNC(=O)NCC(=O)OC + methyl formate, COC=O	exchange of groups with methane	0.389	0.271	-4.6
C=CCC=CF + 1,3-butadiene, C=CC=C → FC=CCC1CC=CCC1	Diels-Alder reaction with 1,3-butadiene	-1.747	-1.097	18.5
NCc1nocc1F + chlorine, ClCl → NCc1noc(Cl)c1F + hydrogen chloride, Cl	chlorination of the aromatic ring	-1.088	-1.068	18.1
Cc1ccc(CO)nc1 + chlorine, ClCl → Cc1ccc(C(O)Cl)nc1 + hydrogen chloride, Cl	chlorination of a saturated carbon	-1.461	-1.428	24.1